Bonds broken and formed (calculated, isolated molecules, 298.15 K, bond dissociation enthalpies in kJ/mol, ±2 kJ/mol):

C=Cc1cc(C(=O)OC)on1 + [H][H] → C=Cc1ccon1 + COC=O; broken C-C in C=Cc1cc(C(=O)OC)on1 460.7, H-H in [H][H] 435.4; formed C-H in C=Cc1ccon1 496.3, C-H in COC=O 415.9; ΔH 896.1 - 912.2 = -16.1 kJ/mol

C=Cc1cc(C(C)(C)C)on1 + C → C=Cc1cc(C)on1 + CC(C)C; broken C-C in C=Cc1cc(C(C)(C)C)on1 457.4, C-H in C 438.0; formed C-C in C=Cc1cc(C)on1 471.2, C-H in CC(C)C 404.9; ΔH 895.4 - 876.1 = 19.3 kJ/mol

C=Cc1cc(C2CC2)no1 + O → C=Cc1cc(O)no1 + C1CC1; broken C-C in C=Cc1cc(C2CC2)no1 497.3, O-H in O 496.4; formed C-O in C=Cc1cc(O)no1 491.2, C-H in C1CC1 454.7; ΔH 993.7 - 945.9 = 47.8 kJ/mol

C=Cc1cc(CC)on1 + N → CCN + C=Cc1ccon1; broken C-C in C=Cc1cc(CC)on1 465.7, N-H in N 448.6; formed C-N in CCN 356.1, C-H in C=Cc1ccon1 496.3; ΔH 914.3 - 852.4 = 61.9 kJ/mol